## Geometry, calculated (isolated molecules, Å, at the energy minimum)

### C=C[C@@H]1[C@H](CCc2cccc(C)c2)CS[C@H]1C(C)C, C18H26S

45
C18H26S
H 0.46 0.98 0.68
C -0.56 1.17 1.03
H -0.29 -3.05 3.18
C -0.71 -2.05 3.27
H 0.26 4.49 1.71
H -1.80 -2.14 3.30
C 1.25 -2.26 -2.87
H -2.28 1.39 -2.01
C 1.26 -1.10 2.09
H -0.56 0.67 3.14
H -0.60 -1.64 1.17
H -0.37 -1.62 4.21
H 3.64 -2.81 -1.87
H -3.33 1.86 0.64
C -0.89 0.22 2.20
C -0.65 2.60 1.46
H -0.23 2.31 -2.93
H -1.75 2.75 -1.02
C 0.09 -1.78 -3.48
H 1.69 -2.11 2.12
S -2.73 0.16 2.25
C -1.50 1.72 -1.31
H -3.66 0.23 0.03
C 3.21 -1.97 -1.32
H 2.98 -2.32 -0.31
C -0.26 -1.18 2.10
H -1.26 -0.12 -3.69
C 1.51 -0.16 -1.75
C 0.35 0.33 -2.34
C -0.14 1.72 -2.01
H 1.32 3.17 0.96
C 1.97 -1.46 -2.00
H -0.46 -2.41 -4.16
H 0.59 2.22 -1.38
H 1.59 -3.27 -3.09
H 3.96 -1.19 -1.23
C -1.56 0.82 -0.08
H -1.59 2.92 1.89
H -1.35 -0.20 -0.39
C -2.94 0.84 0.57
C -0.36 -0.49 -3.21
H 2.08 0.48 -1.08
H 1.62 -0.56 2.97
H 1.65 -0.60 1.21
C 0.36 3.47 1.37

Rotational constants (GHz): 0.447, 0.256, 0.218

### C=C[C@@H]1[C@@H](N)[C@@H]2CCC[C@@H]2CCN[C@H]1CCc1ccco1, C18H28N2O

49
C18H28N2O
C 0.38 -1.56 -1.38
H -2.86 -0.46 -0.32
H 1.62 0.76 -0.49
C -0.05 2.39 1.06
H 3.81 -0.29 -0.30
C -1.56 2.62 2.95
C 0.87 -3.65 -3.52
H -1.29 -2.90 -1.15
N 2.08 1.68 2.06
H -2.08 3.00 0.90
C -0.08 -0.54 -0.33
C -0.71 -4.87 -4.50
C -0.34 3.55 3.18
C -2.22 0.90 1.22
C -0.34 -3.32 -2.99
H -2.50 3.09 3.21
H -0.59 -1.10 0.47
C 0.28 3.70 1.79
H 4.01 -1.74 0.84
H -0.66 1.24 -1.15
H -1.72 0.12 1.79
H 1.34 3.94 1.83
H 1.11 -2.25 -0.94
H 1.35 -5.16 -5.12
H 0.07 2.56 -0.01
C 3.37 -0.96 0.43
H -3.24 0.96 1.63
H 0.33 0.63 2.26
H 1.70 -1.55 1.53
H -2.92 1.23 -0.79
C 2.10 -0.85 0.80
C 0.84 1.19 1.47
H 2.60 2.22 1.38
C -2.32 0.49 -0.25
H -0.22 4.51 1.24
H 2.68 0.90 2.29
H 0.38 3.08 3.84
H -1.48 1.72 3.56
H 0.90 -1.03 -2.18
C 0.63 -4.66 -4.50
H -1.51 -1.66 -2.38
H 1.82 -3.22 -3.24
H -1.36 -5.53 -5.05
O -1.32 -4.06 -3.59
H -0.62 4.50 3.61
N -1.06 0.34 -0.96
C -0.78 -2.35 -1.95
C -1.53 2.23 1.46
C 1.13 0.18 0.30

Rotational constants (GHz): 0.669, 0.143, 0.123